**Computed torsional profiles (isolated molecules, the rest relaxed at each angle, atoms numbered as in the SMILES, hydrogens last, ±0.1 kcal/mol)**

CCC[C@@H](C)Br:

C2-C3-C4-C5 angle (degrees)  torsional energy (kcal/mol)
0                            5.8
15                           5.0
30                           3.1
45                           1.4
60                           0.5
75                           0.7
90                           1.7
105                          3.0
120                          3.6
135                          2.8
150                          1.3
165                          0.1
180                          0.0
195                          1.1
210                          3.0
225                          4.8
240                          5.6
255                          4.9
270                          3.1
285                          1.5
300                          0.7
315                          0.9
330                          2.4
345                          4.5

C[SiH2]c1ccc(C)cc1:

C1-Si2-C3-C4 angle (degrees)  torsional energy (kcal/mol)
0                             0.2
15                            0.2
30                            0.1
45                            0.1
60                            0.0
75                            0.0
90                            0.0
105                           0.0
120                           0.0
135                           0.1
150                           0.1
165                           0.2
180                           0.2
195                           0.2
210                           0.1
225                           0.1
240                           0.0
255                           0.0
270                           0.0
285                           0.0
300                           0.0
315                           0.1
330                           0.1
345                           0.2

O=C1CCC[C@@H]1c1ccc(Cl)cc1:

C5-C6-C7-C8 angle (degrees)  torsional energy (kcal/mol)
0                            0.0
15                           0.3
30                           0.7
45                           0.8
60                           0.7
75                           0.7
90                           0.9
105                          1.2
120                          1.4
135                          1.2
150                          0.7
165                          0.2
180                          0.0
195                          0.3
210                          0.7
225                          0.8
240                          0.7
255                          0.7
270                          0.8
285                          1.1
300                          1.4
315                          1.2
330                          0.6
345                          0.1

O=C[C@@H]1CC=CCC1:

O1-C2-C3-C4 angle (degrees)  torsional energy (kcal/mol)
0                            0.3
15                           0.8
30                           1.8
45                           2.8
60                           3.4
75                           3.2
90                           2.4
105                          1.4
120                          0.5
135                          0.0
150                          0.0
165                          0.4
180                          0.8
195                          1.1
210                          1.2
225                          1.4
240                          1.6
255                          1.9
270                          2.1
285                          2.1
300                          1.8
315                          1.3
330                          0.7
345                          0.3

CP(C)[C@@H]1CCC1=O:

C1-P2-C4-C5 angle (degrees)  torsional energy (kcal/mol)
0                            5.3
15                           4.3
30                           2.7
45                           1.9
60                           2.5
75                           3.7
90                           5.1
105                          5.8
120                          4.2
135                          2.6
150                          0.7
165                          0.0
180                          0.7
195                          2.0
210                          3.2
225                          3.7
240                          3.0
255                          1.7
270                          0.8
285                          0.9
300                          2.3
315                          3.9
330                          5.3
345                          5.8